# Proton affinities, computed (isolated molecules, 298.15 K, machine-learned potential, ±2 kJ/mol)

## CN(C)CC(=O)OCC=O

{"ion_formed": "C[NH+](C)CC(=O)OCC=O", "atom": "N", "proton_affinity_kj_per_mol": 967.3}

## C=C(COC=CC(C)=O)c1ccc(C)cc1

{"ion_formed": "C=C(COC=CC(C)=[OH+])c1ccc(C)cc1", "atom": "O", "proton_affinity_kj_per_mol": 928.8}

## C=CCC(O)C(O)CC(=O)OC

{"ion_formed": "C=CCC(O)C(O)CC(=[OH+])OC", "atom": "O", "proton_affinity_kj_per_mol": 890.9}